Electron affinities of radicals (computed, gas phase, 298.15 K, machine-learned potential, ±3 kJ/mol)

| radical | anion | electron affinity (kJ/mol) |
| --- | --- | --- |
| C=C[C](OCC=Cc1cccs1)C(N)=O | C=C[C-](OCC=Cc1cccs1)C(N)=O | 159 |
| C=CC(OCC=Cc1ccc([NH])cc1)C1CCC1 | C=CC(OCC=Cc1ccc([NH-])cc1)C1CCC1 | 192 |
| C=CC(OCC=Cc1cccs1)C([NH])=O | C=CC(OCC=Cc1cccs1)C([NH-])=O | 306 |
| C=CC(OCC=Cc1ccccc1)B([O])O | C=CC(OCC=Cc1ccccc1)B([O-])O | 312 |